## Computed binding of pairs of molecules (gas phase, best geometry found, against the relaxed molecules far apart, machine-learned potential, ±0.1 kcal/mol)

pair: energy gained on contact (kcal/mol)
- FCCC(Cl)Cl with benzene, c1ccccc1: 4.8

23
FCCC(Cl)Cl and c1ccccc1, energy gained on contact 4.8 kcal/mol
F 0.649 1.868 -1.518
C -0.613 2.448 -1.453
C -1.664 1.367 -1.381
C -1.564 0.519 -0.130
Cl -2.753 -0.797 -0.203
Cl -1.843 1.499 1.328
H -0.747 3.049 -2.351
H -0.635 3.091 -0.575
H -2.653 1.824 -1.423
H -1.559 0.705 -2.241
H -0.589 0.059 -0.013
C 2.031 -0.230 0.645
C 1.837 -1.153 -0.379
C 0.976 -2.230 -0.191
C 0.306 -2.382 1.021
C 0.500 -1.459 2.043
C 1.364 -0.384 1.855
H 2.688 0.614 0.490
H 2.346 -1.025 -1.324
H 0.819 -2.943 -0.988
H -0.373 -3.211 1.162
H -0.030 -1.570 2.978
H 1.506 0.339 2.647